Bond strengths (calculated, gas phase, 298.15 K, from a machine-learned potential, ±0.02 eV)

**COC1CC(C2CC2)CO1**

bond	radicals formed	bond dissociation enthalpy (eV)
C-O	methyl radical ([CH3]) + [O]C1CC(C2CC2)CO1	3.649
C-O	methoxy radical (C[O]) + [CH]1CC(C2CC2)CO1	3.897
C-H	COC1CC(C2CC2)[CH]O1 + hydrogen atom ([H])	4.107
C-H	COC1C[C](C2CC2)CO1 + hydrogen atom ([H])	4.122
C-H	CO[C]1CC(C2CC2)CO1 + hydrogen atom ([H])	4.188
C-H	[CH2]OC1CC(C2CC2)CO1 + hydrogen atom ([H])	4.201
C-C	COC1C[CH]CO1 + [CH]1CC1	4.207
C-H	COC1[CH]C(C2CC2)CO1 + hydrogen atom ([H])	4.337
C-H	COC1CC([C]2CC2)CO1 + hydrogen atom ([H])	4.622
C-H	COC1CC(C2[CH]C2)CO1 + hydrogen atom ([H])	4.720

**CC(=O)Nc1ccc(C(N)=O)nc1**

bond	radicals formed	bond dissociation enthalpy (eV)
C-N	acetyl radical (C[C]=O) + [NH]c1ccc(C(N)=O)nc1	3.617
C-C	methyl radical ([CH3]) + NC(=O)c1ccc(N[C]=O)cn1	3.850
N-H	CC(=O)[N]c1ccc(C(N)=O)nc1 + hydrogen atom ([H])	4.220
C-H	[CH2]C(=O)Nc1ccc(C(N)=O)nc1 + hydrogen atom ([H])	4.249
C-C	CC(=O)Nc1cc[c]nc1 + N[C]=O	4.388
C-N	CC(=O)Nc1ccc([C]=O)nc1 + amino radical ([NH2])	4.515
C-H	CC(=O)Nc1[c]nc(C(N)=O)cc1 + hydrogen atom ([H])	4.629
C-N	CC([NH])=O + NC(=O)c1cc[c]cn1	4.794
C-H	CC(=O)Nc1[c]cc(C(N)=O)nc1 + hydrogen atom ([H])	4.895
C-H	CC(=O)Nc1c[c]c(C(N)=O)nc1 + hydrogen atom ([H])	5.004
N-H	CC(=O)Nc1ccc(C([NH])=O)nc1 + hydrogen atom ([H])	5.024